Enthalpies of isomers (calculated, isolated molecules, 298.15 K, ±0.2 kcal/mol)

C8H16BNO2:

| isomer | enthalpy above the lowest of these (kcal/mol) |
| --- | --- |
| CN[C@@H]1[C@@H]2CC[C@H](B(O)O)C[C@@H]21 | 0.0 |
| CN[C@@H]1[C@@H]2CC[C@@H](B(O)O)C[C@@H]21 | 0.7 |

C15H23FOS2:

| isomer | enthalpy above the lowest of these (kcal/mol) |
| --- | --- |
| O=C[C@@H]1S[C@@H]2SCCCCC[C@@]23CCCC[C@@H]3[C@H]1F | 0.0 |
| O=C[C@@H]1S[C@@H]2SCCCCC[C@@]23CCCC[C@H]3[C@H]1F | 1.0 |
| O=C[C@@H]1S[C@@H]2SCCCCC[C@@]23CCCC[C@H]3[C@@H]1F | 2.2 |
| O=C[C@@H]1S[C@@H]2SCCCCC[C@]23CCCC[C@@H]3[C@@H]1F | 2.7 |

C6H8FNOS:

| isomer | enthalpy above the lowest of these (kcal/mol) |
| --- | --- |
| C=C[C@@H](F)S/C=C\C(N)=O | 0.0 |
| C=C[C@@H](F)S/C=C/C(N)=O | 0.6 |